Computed electron affinities of radicals (gas phase, 298.15 K, ±0.02 eV)

radical: anion; electron affinity (eV)
O=C[CH]C(CCl)CC(F)F: O=C[CH-]C(CCl)CC(F)F; 2.362
O=C[CH]C(CCl)COc1ccccc1: O=C[CH-]C(CCl)COc1ccccc1; 2.364
[O]CCCC(CF)CC=O: O=CCC(CF)CCC[O-]; 2.364
O=C[CH]C(CCO)C1CCC1: O=C[CH-]C(CCO)C1CCC1; 2.409
O=C[CH]C(CF)COc1ccccc1: O=C[CH-]C(CF)COc1ccccc1; 2.426
O=C[CH]C(CF)CC(F)(F)F: O=C[CH-]C(CF)CC(F)(F)F; 2.455
O=C[CH]C(CF)CCCO: O=C[CH-]C(CF)CCCO; 2.466